Calculated acidities (isolated molecules, 298.15 K, machine-learned potential, ±0.6 kcal/mol)

N#CC1CN(Cc2ccccc2)CCO1:

{"ion_formed": "N#C[C-]1CN(Cc2ccccc2)CCO1", "atom": "C", "deprotonation_enthalpy_kcal_per_mol": 370.8}

N#CC(O)(CCO)Cc1ccncc1:

{"ion_formed": "N#CC([O-])(CCO)Cc1ccncc1", "atom": "O", "deprotonation_enthalpy_kcal_per_mol": 336.5}

O=C(O)CC1C=COC=C1:

{"ion_formed": "O=C([O-])CC1C=COC=C1", "atom": "O", "deprotonation_enthalpy_kcal_per_mol": 341.4}
{"ion_formed": "O=C(O)[CH-]C1C=COC=C1", "atom": "C", "deprotonation_enthalpy_kcal_per_mol": 362.8}

CN(C)C1CC(=O)N(C2CC2)C1:

{"ion_formed": "CN(C)C1[CH-]C(=O)N(C2CC2)C1", "atom": "C", "deprotonation_enthalpy_kcal_per_mol": 371.4}